Relaxed molecules: computed positions (Å); atoms in the order of the SMILES, hydrogens last

N#Cc1ccc(C=C=CF)cc1

atom x y z
N1 1.916 2.512 3.804
C2 1.538 1.859 2.926
C3 1.069 1.050 1.838
C4 1.695 -0.163 1.552
C5 1.235 -0.937 0.498
C6 0.154 -0.519 -0.278
C7 -0.309 -1.373 -1.381
C8 -1.347 -1.116 -2.143
C9 -2.417 -0.890 -2.853
F10 -2.378 -0.182 -3.999
C11 -0.463 0.702 0.015
C12 -0.013 1.482 1.064
H13 2.532 -0.488 2.152
H14 1.720 -1.879 0.275
H15 0.262 -2.277 -1.565
H16 -3.407 -1.240 -2.607
H17 -1.296 1.034 -0.588
H18 -0.488 2.425 1.291

N#Cc1ccc(CC=S)cc1

atom x y z
N1 -0.236 -4.504 -1.436
C2 -0.214 -3.418 -1.035
C3 -0.189 -2.073 -0.536
C4 0.961 -1.583 0.089
C5 0.979 -0.283 0.567
C6 -0.141 0.540 0.440
C7 -0.084 1.965 0.933
C8 0.645 2.820 -0.063
S9 2.017 3.619 0.219
C10 -1.282 0.040 -0.186
C11 -1.313 -1.259 -0.673
H12 1.827 -2.220 0.191
H13 1.870 0.101 1.046
H14 -1.099 2.350 1.046
H15 0.422 2.024 1.895
H16 0.189 2.860 -1.052
H17 -2.156 0.669 -0.289
H18 -2.199 -1.647 -1.155